Conformers, computed (gas phase, atoms numbered as in the SMILES, hydrogens last, ±0.4 kJ/mol):

C=C[C@H](OC/C=C/c1ccco1)C(N)=O

conformer: shape, energy above the lowest (kJ/mol)
1: C1-C2-C3-O4 -120°; C2-C3-O4-C5 76°; C3-O4-C5-C6 -173°; O4-C5-C6-C7 8°; C6-C7-C8-C9 -179°, 0.00
2: C1-C2-C3-O4 -6°; C2-C3-O4-C5 154°; C3-O4-C5-C6 -81°; O4-C5-C6-C7 -119°; C6-C7-C8-C9 -180°, 1.96
3: C1-C2-C3-O4 -138°; C2-C3-O4-C5 162°; C3-O4-C5-C6 177°; O4-C5-C6-C7 -125°; C6-C7-C8-C9 180°, 2.03
4: C1-C2-C3-O4 3°; C2-C3-O4-C5 86°; C3-O4-C5-C6 -168°; O4-C5-C6-C7 6°; C6-C7-C8-C9 -4°, 2.15
5: C1-C2-C3-O4 -5°; C2-C3-O4-C5 158°; C3-O4-C5-C6 172°; O4-C5-C6-C7 120°; C6-C7-C8-C9 0°, 3.85

C=C[C@H](OC/C=C\c1ccco1)C(N)=O

1: C1-C2-C3-O4 4°; C2-C3-O4-C5 86°; C3-O4-C5-C6 75°; O4-C5-C6-C7 -113°; C6-C7-C8-C9 -179°, 0.00
2: C1-C2-C3-O4 -4°; C2-C3-O4-C5 159°; C3-O4-C5-C6 180°; O4-C5-C6-C7 -170°; C6-C7-C8-C9 178°, 0.17
3: C1-C2-C3-O4 4°; C2-C3-O4-C5 85°; C3-O4-C5-C6 -174°; O4-C5-C6-C7 178°; C6-C7-C8-C9 -179°, 0.70
4: C1-C2-C3-O4 -2°; C2-C3-O4-C5 162°; C3-O4-C5-C6 180°; O4-C5-C6-C7 -157°; C6-C7-C8-C9 -17°, 2.15
5: C1-C2-C3-O4 -126°; C2-C3-O4-C5 69°; C3-O4-C5-C6 176°; O4-C5-C6-C7 179°; C6-C7-C8-C9 180°, 3.43

O=CN(Cc1ccc(F)cc1)Cc1cccs1

1: O1-C2-N3-C4 -2°; C2-N3-C4-C5 -104°; N3-C4-C5-C6 67°; C2-N3-C12-C13 -131°; N3-C12-C13-C14 -124°, 0.00
2: O1-C2-N3-C4 -2°; C2-N3-C4-C5 -101°; N3-C4-C5-C6 -108°; C2-N3-C12-C13 -131°; N3-C12-C13-C14 -124°, 0.02
3: O1-C2-N3-C4 -178°; C2-N3-C4-C5 -122°; N3-C4-C5-C6 -125°; C2-N3-C12-C13 -120°; N3-C12-C13-C14 -116°, 1.22
4: O1-C2-N3-C4 -169°; C2-N3-C4-C5 -132°; N3-C4-C5-C6 -124°; C2-N3-C12-C13 -94°; N3-C12-C13-C14 75°, 2.34
5: O1-C2-N3-C4 -170°; C2-N3-C4-C5 -130°; N3-C4-C5-C6 51°; C2-N3-C12-C13 -93°; N3-C12-C13-C14 79°, 2.39

C=CC(=O)OC

1: C1-C2-C3-O4 -1°; C2-C3-O5-C6 -180°, 0.00
2: C1-C2-C3-O4 -180°; C2-C3-O5-C6 -180°, 2.28
3: C1-C2-C3-O4 -180°; C2-C3-O5-C6 -180°, 7.07

NC[C@@H]1C=C[C@H]([N+](=O)[O-])C=C1

1: H12-N1-C2-C3 -58°; N1-C2-C3-C4 62°; C5-C6-N7-O8 -63°, 0.00
2: H12-N1-C2-C3 -173°; N1-C2-C3-C4 71°; C5-C6-N7-O8 -24°, 3.72
3: H12-N1-C2-C3 81°; N1-C2-C3-C4 -59°; C5-C6-N7-O8 -57°, 5.10
4: H12-N1-C2-C3 -163°; N1-C2-C3-C4 -171°; C5-C6-N7-O8 -51°, 5.63

CC(C)(C)C#CNS(=O)(=O)c1cc(O)c(NN)cc1F

1: C6-N7-S8-O9 -165°; N7-S8-C11-C12 119°; C12-C13-O14-H32 164°; C13-C15-N16-N17 42°; C15-N16-N17-H34 -158°, 0.00
2: C6-N7-S8-O9 -61°; N7-S8-C11-C12 -118°; C12-C13-O14-H32 -164°; C13-C15-N16-N17 -42°; C15-N16-N17-H34 -82°, 0.31
3: C6-N7-S8-O9 -166°; N7-S8-C11-C12 118°; C12-C13-O14-H32 164°; C13-C15-N16-N17 42°; C15-N16-N17-H34 83°, 0.40
4: C6-N7-S8-O9 -61°; N7-S8-C11-C12 -121°; C12-C13-O14-H32 -164°; C13-C15-N16-N17 -42°; C15-N16-N17-H34 -82°, 0.42
5: C6-N7-S8-O9 -62°; N7-S8-C11-C12 -118°; C12-C13-O14-H32 -4°; C13-C15-N16-N17 -161°; C15-N16-N17-H34 -81°, 1.27